Deprotonation enthalpies, computed (isolated molecules, 298.15 K, machine-learned potential, ±0.02 eV)

**CC(=O)OCC(C)CO**

{"ion_formed": "[CH2-]C(=O)OCC(C)CO", "atom": "C", "deprotonation_enthalpy_ev": 15.673}
{"ion_formed": "CC(=O)OCC(C)C[O-]", "atom": "O", "deprotonation_enthalpy_ev": 16.168}

**CC(=O)OCCCO**

{"ion_formed": "[CH2-]C(=O)OCCCO", "atom": "C", "deprotonation_enthalpy_ev": 15.705}
{"ion_formed": "CC(=O)OCCC[O-]", "atom": "O", "deprotonation_enthalpy_ev": 16.215}